# Electron affinities of radicals, calculated (gas phase, 298.15 K, from a machine-learned potential, ±2 kJ/mol)

radical                     anion                        electron affinity (kJ/mol)
CN(C)C1N[C]1C(=O)O          CN(C)C1N[C-]1C(=O)O          171
CN(C)C1[N]C1C(=O)O          CN(C)C1[N-]C1C(=O)O          207
[CH2]C(=O)C=CC(O)Cc1ccccc1  [CH2-]C(=O)C=CC(O)Cc1ccccc1  245
CC(=O)C=CC([O])Cc1ccccc1    CC(=O)C=CC([O-])Cc1ccccc1    265
CN(C)C1NC1C([O])=O          CN(C)C1NC1C(=O)[O-]          367